Computed vibrations (isolated molecules, harmonic)

C#Cn1nnc(/C(=N/CC(C)(C)[C@@H]2CO[C@@H](Cl)S2)C(=O)O)n1, C12H14ClN5O3S:

Frequencies (harmonic, cm-1): 15, 19, 27, 40, 46, 64, 72, 97, 111, 123, 153, 162, 189, 193, 227, 238, 260, 279, 286, 292, 306, 336, 360, 378, 410, 422, 432, 461, 473, 535, 553, 569, 606, 610, 628, 659, 679, 690, 694, 702, 708, 739, 783, 795, 801, 827, 891, 930, 948, 963, 979, 996, 1016, 1027, 1042, 1059, 1087, 1112, 1137, 1163, 1188, 1195, 1206, 1218, 1239, 1259, 1277, 1287, 1312, 1332, 1352, 1369, 1388, 1392, 1396, 1408, 1425, 1439, 1483, 1491, 1497, 1509, 1513, 1517, 1531, 1707, 1812, 2231, 3012, 3033, 3036, 3059, 3066, 3081, 3108, 3110, 3123, 3127, 3156, 3159, 3466, 3745
Zero-point energy: 166.8 kcal/mol
Entropy at 298.15 K (vibrations below 60 cm^-1 counted as 60): 650.6 J/(mol K)
Rotational constants (GHz): 0.392, 0.119, 0.111

C#Cn1nnc(/C(=N\CC(C)(C)[C@@H]2CO[C@H](Cl)S2)C(=O)O)n1, C12H14ClN5O3S:

Frequencies (harmonic, cm-1): 11, 25, 36, 52, 57, 74, 81, 103, 111, 150, 174, 182, 192, 207, 227, 247, 254, 274, 281, 313, 325, 340, 372, 375, 413, 422, 427, 472, 498, 525, 534, 561, 590, 610, 628, 665, 676, 692, 698, 699, 715, 740, 763, 785, 813, 841, 915, 958, 961, 976, 992, 1002, 1008, 1029, 1046, 1066, 1083, 1121, 1136, 1167, 1195, 1206, 1221, 1244, 1249, 1262, 1269, 1300, 1315, 1329, 1355, 1377, 1394, 1400, 1405, 1408, 1428, 1431, 1469, 1491, 1497, 1508, 1511, 1516, 1520, 1703, 1838, 2232, 3030, 3032, 3034, 3050, 3057, 3080, 3106, 3108, 3114, 3124, 3144, 3169, 3466, 3616
Zero-point energy: 167.1 kcal/mol
Entropy at 298.15 K (vibrations below 60 cm^-1 counted as 60): 639.3 J/(mol K)
Rotational constants (GHz): 0.348, 0.180, 0.178